Geometry (calculated, isolated molecules, Å, at the energy minimum):

NCCC(=O)OCCl, C4H8ClNO2

Rotational constants (GHz): 4.899, 0.726, 0.710

16
NCCC(=O)OCCl C4H8ClNO2
O 0.75 1.46 -0.80
H -2.10 -1.91 1.91
C -1.29 -1.50 0.08
H 1.90 3.09 -0.69
H -0.77 -0.97 1.97
O 1.10 -0.16 0.74
Cl 3.33 1.33 -1.28
C 1.96 2.05 -0.41
H -0.67 -0.51 -1.74
C 0.43 0.30 -0.15
C -0.84 -0.28 -0.69
H 2.14 1.91 0.65
N -1.62 -1.14 1.45
H -1.61 0.50 -0.65
H -2.19 -1.90 -0.40
H -0.52 -2.27 0.00

NCCC(=O)OCO, C4H9NO3

Rotational constants (GHz): 5.414, 1.042, 0.967

17
NCCC(=O)OCO C4H9NO3
N 1.58 -1.85 -0.85
C 1.21 0.42 -0.04
C 1.90 -0.91 0.22
H -2.63 0.25 1.29
H -2.64 0.71 -0.88
O -0.88 1.50 -0.18
C -0.29 0.32 0.05
H 1.62 -1.27 1.21
H 2.97 -0.74 0.22
H 2.17 -2.66 -0.78
C -2.32 1.45 -0.14
H -2.63 2.45 -0.42
H 1.53 1.18 0.68
H 0.63 -2.16 -0.75
O -2.80 1.18 1.12
O -0.91 -0.69 0.29
H 1.47 0.80 -1.03